Computed effects of one substituent (isolated molecules, 298.15 K, ±0.6 kcal/mol):

**Addition of methanol to the carbonyl group with CO**

{"substituent": "trifluoromethyl", "molecule": "O=C(CC(F)(F)F)CP(=O)(O)O", "product": "COC(O)(CC(F)(F)F)CP(=O)(O)O", "reaction_enthalpy_kcal_per_mol": -15.7}
{"substituent": "H", "molecule": "CC(=O)CP(=O)(O)O", "product": "COC(C)(O)CP(=O)(O)O", "reaction_enthalpy_kcal_per_mol": -13.7}
{"substituent": "acetamido", "molecule": "CC(=O)NCC(=O)CP(=O)(O)O", "product": "COC(O)(CNC(C)=O)CP(=O)(O)O", "reaction_enthalpy_kcal_per_mol": -13.3}
{"substituent": "methylthio", "molecule": "CSCC(=O)CP(=O)(O)O", "product": "COC(O)(CSC)CP(=O)(O)O", "reaction_enthalpy_kcal_per_mol": -11.8}
{"substituent": "phenyl", "molecule": "O=C(Cc1ccccc1)CP(=O)(O)O", "product": "COC(O)(Cc1ccccc1)CP(=O)(O)O", "reaction_enthalpy_kcal_per_mol": -9.0}
{"substituent": "tert-butyl", "molecule": "CC(C)(C)CC(=O)CP(=O)(O)O", "product": "COC(O)(CC(C)(C)C)CP(=O)(O)O", "reaction_enthalpy_kcal_per_mol": -6.1}
{"substituent": "isopropyl", "molecule": "CC(C)CC(=O)CP(=O)(O)O", "product": "COC(O)(CC(C)C)CP(=O)(O)O", "reaction_enthalpy_kcal_per_mol": -4.5}

**Deprotonation enthalpy**

{"substituent": "nitro", "molecule": "CS(=O)(=O)C(NC(=O)c1ccccc1)[N+](=O)[O-]", "product": "CS(=O)(=O)[C-](NC(=O)c1ccccc1)[N+](=O)[O-]", "deprotonation_enthalpy_kcal_per_mol": 325.1}
{"substituent": "formyl", "molecule": "CS(=O)(=O)C(C=O)NC(=O)c1ccccc1", "product": "CS(=O)(=O)[C-](C=O)NC(=O)c1ccccc1", "deprotonation_enthalpy_kcal_per_mol": 328.1}
{"substituent": "methylsulfonyl", "molecule": "CS(=O)(=O)C(NC(=O)c1ccccc1)S(C)(=O)=O", "product": "CS(=O)(=O)[C-](NC(=O)c1ccccc1)S(C)(=O)=O", "deprotonation_enthalpy_kcal_per_mol": 330.6}
{"substituent": "acetyl", "molecule": "CC(=O)C(NC(=O)c1ccccc1)S(C)(=O)=O", "product": "CC(=O)[C-](NC(=O)c1ccccc1)S(C)(=O)=O", "deprotonation_enthalpy_kcal_per_mol": 336.5}
{"substituent": "methoxycarbonyl", "molecule": "COC(=O)C(NC(=O)c1ccccc1)S(C)(=O)=O", "product": "COC(=O)[C-](NC(=O)c1ccccc1)S(C)(=O)=O", "deprotonation_enthalpy_kcal_per_mol": 339.5}
{"substituent": "trifluoromethyl", "molecule": "CS(=O)(=O)C(NC(=O)c1ccccc1)C(F)(F)F", "product": "CS(=O)(=O)[C-](NC(=O)c1ccccc1)C(F)(F)F", "deprotonation_enthalpy_kcal_per_mol": 340.7}
{"substituent": "carbamoyl", "molecule": "CS(=O)(=O)C(NC(=O)c1ccccc1)C(N)=O", "product": "CS(=O)(=O)[C-](NC(=O)c1ccccc1)C(N)=O", "deprotonation_enthalpy_kcal_per_mol": 341.6}
{"substituent": "vinyl", "molecule": "C=CC(NC(=O)c1ccccc1)S(C)(=O)=O", "product": "C=C[C-](NC(=O)c1ccccc1)S(C)(=O)=O", "deprotonation_enthalpy_kcal_per_mol": 344.6}
{"substituent": "methylthio", "molecule": "CSC(NC(=O)c1ccccc1)S(C)(=O)=O", "product": "CS[C-](NC(=O)c1ccccc1)S(C)(=O)=O", "deprotonation_enthalpy_kcal_per_mol": 348.2}
{"substituent": "bromo", "molecule": "CS(=O)(=O)C(Br)NC(=O)c1ccccc1", "product": "CS(=O)(=O)[C-](Br)NC(=O)c1ccccc1", "deprotonation_enthalpy_kcal_per_mol": 348.6}
{"substituent": "acetamido", "molecule": "CC(=O)NC(NC(=O)c1ccccc1)S(C)(=O)=O", "product": "CC(=O)N[C-](NC(=O)c1ccccc1)S(C)(=O)=O", "deprotonation_enthalpy_kcal_per_mol": 349.8}
{"substituent": "mercapto", "molecule": "CS(=O)(=O)C(S)NC(=O)c1ccccc1", "product": "CS(=O)(=O)[C-](S)NC(=O)c1ccccc1", "deprotonation_enthalpy_kcal_per_mol": 351.7}
{"substituent": "fluoro", "molecule": "CS(=O)(=O)C(F)NC(=O)c1ccccc1", "product": "CS(=O)(=O)[C-](F)NC(=O)c1ccccc1", "deprotonation_enthalpy_kcal_per_mol": 358.9}
{"substituent": "cyclopropyl", "molecule": "CS(=O)(=O)C(NC(=O)c1ccccc1)C1CC1", "product": "CS(=O)(=O)[C-](NC(=O)c1ccccc1)C1CC1", "deprotonation_enthalpy_kcal_per_mol": 360.2}
{"substituent": "acetoxy", "molecule": "CC(=O)OC(NC(=O)c1ccccc1)S(C)(=O)=O", "product": "CC(=O)O[C-](NC(=O)c1ccccc1)S(C)(=O)=O", "deprotonation_enthalpy_kcal_per_mol": 360.7}
{"substituent": "tert-butyl", "molecule": "CC(C)(C)C(NC(=O)c1ccccc1)S(C)(=O)=O", "product": "CC(C)(C)[C-](NC(=O)c1ccccc1)S(C)(=O)=O", "deprotonation_enthalpy_kcal_per_mol": 362.0}
{"substituent": "hydroxy", "molecule": "CS(=O)(=O)C(O)NC(=O)c1ccccc1", "product": "CS(=O)(=O)[C-](O)NC(=O)c1ccccc1", "deprotonation_enthalpy_kcal_per_mol": 362.4}
{"substituent": "ethyl", "molecule": "CCC(NC(=O)c1ccccc1)S(C)(=O)=O", "product": "CC[C-](NC(=O)c1ccccc1)S(C)(=O)=O", "deprotonation_enthalpy_kcal_per_mol": 362.8}
{"substituent": "methyl", "molecule": "CC(NC(=O)c1ccccc1)S(C)(=O)=O", "product": "C[C-](NC(=O)c1ccccc1)S(C)(=O)=O", "deprotonation_enthalpy_kcal_per_mol": 363.4}
{"substituent": "aminomethyl", "molecule": "CS(=O)(=O)C(CN)NC(=O)c1ccccc1", "product": "CS(=O)(=O)[C-](CN)NC(=O)c1ccccc1", "deprotonation_enthalpy_kcal_per_mol": 364.3}